Conformers (calculated, isolated molecules, atoms numbered as in the SMILES, hydrogens last, machine-learned potential, ±0.1 kcal/mol)

C1CCSC[C@H](O[C@@]23CCCCC[C@H]2CCCC3)CC1:

{"conformer": "1", "shape": "C5-C6-O7-C8 94°; C6-O7-C8-C9 49°; O7 on C8 axial; C9 on C8 equatorial; C13 on C14 equatorial", "energy_above_the_lowest_kcal_per_mol": 0.00}
{"conformer": "2", "shape": "C5-C6-O7-C8 120°; C6-O7-C8-C9 49°; O7 on C8 axial; C9 on C8 equatorial; C13 on C14 equatorial", "energy_above_the_lowest_kcal_per_mol": 3.11}
{"conformer": "3", "shape": "C5-C6-O7-C8 130°; C6-O7-C8-C9 73°", "energy_above_the_lowest_kcal_per_mol": 3.19}
{"conformer": "4", "shape": "C5-C6-O7-C8 101°; C6-O7-C8-C9 -47°; O7 on C8 axial; C9 on C8 equatorial; C13 on C14 equatorial", "energy_above_the_lowest_kcal_per_mol": 3.89}
{"conformer": "5", "shape": "C5-C6-O7-C8 118°; C6-O7-C8-C9 69°", "energy_above_the_lowest_kcal_per_mol": 4.32}

C1CCSC[C@H](O[C@@]23CCCCC[C@@H]2CCCC3)CC1:

{"conformer": "1", "shape": "C5-C6-O7-C8 129°; C6-O7-C8-C9 56°; O7 on C8 axial; C9 on C8 equatorial; C13 on C14 axial", "energy_above_the_lowest_kcal_per_mol": 0.00}
{"conformer": "2", "shape": "C5-C6-O7-C8 126°; C6-O7-C8-C9 56°; O7 on C8 axial; C9 on C8 equatorial; C13 on C14 axial", "energy_above_the_lowest_kcal_per_mol": 1.33}
{"conformer": "3", "shape": "C5-C6-O7-C8 127°; C6-O7-C8-C9 170°; O7 on C8 equatorial; C9 on C8 axial; C13 on C14 equatorial", "energy_above_the_lowest_kcal_per_mol": 1.87}
{"conformer": "4", "shape": "C5-C6-O7-C8 126°; C6-O7-C8-C9 170°; O7 on C8 equatorial; C9 on C8 axial; C13 on C14 equatorial", "energy_above_the_lowest_kcal_per_mol": 1.88}
{"conformer": "5", "shape": "C5-C6-O7-C8 128°; C6-O7-C8-C9 56°; O7 on C8 axial; C9 on C8 equatorial; C13 on C14 axial", "energy_above_the_lowest_kcal_per_mol": 3.29}

C1CCSC[C@H](O[C@H]2N[C@@H]3CCN[C@H]3CO2)CC1:

{"conformer": "1", "shape": "C5-C6-O7-C8 102°; C6-O7-C8-N9 169°", "energy_above_the_lowest_kcal_per_mol": 0.00}
{"conformer": "2", "shape": "C5-C6-O7-C8 109°; C6-O7-C8-N9 169°", "energy_above_the_lowest_kcal_per_mol": 0.27}
{"conformer": "3", "shape": "C5-C6-O7-C8 -74°; C6-O7-C8-N9 145°", "energy_above_the_lowest_kcal_per_mol": 1.88}
{"conformer": "4", "shape": "C5-C6-O7-C8 -74°; C6-O7-C8-N9 142°", "energy_above_the_lowest_kcal_per_mol": 1.90}
{"conformer": "5", "shape": "C5-C6-O7-C8 168°; C6-O7-C8-N9 168°", "energy_above_the_lowest_kcal_per_mol": 2.26}